# Calculated enthalpies of isomers (gas phase, 298.15 K, ±0.8 kJ/mol)

## C8H10N2O2S

| isomer | enthalpy above the lowest of these (kJ/mol) |
| --- | --- |
| CN(/C=C/[N+](=O)[O-])Cc1cccs1 | 0.0 |
| CN(/C=C\[N+](=O)[O-])Cc1cccs1 | 24.7 |

## C4H10OSi

| isomer | enthalpy above the lowest of these (kJ/mol) |
| --- | --- |
| CO/C=C/C[SiH3] | 0.0 |
| CO/C=C\C[SiH3] | 1.1 |